# Reaction enthalpies from bond strengths (computed, gas phase, 298.15 K, bond dissociation enthalpies in kcal/mol, from a machine-learned potential, ±0.5 kcal/mol)

OCC(F)CO + [H][H] -> F + OCCCO: ΔH -17.8 kcal/mol
  broken: F-C in OCC(F)CO 115.4, H-H in [H][H] 104.1
  formed: F-H in F 136.3, C-H in OCCCO 101.0

OCC(O)CC(F)F + BrBr -> OCBr + OC(Br)CC(F)F: ΔH -5.6 kcal/mol
  broken: C-C in OCC(O)CC(F)F 84.8, Br-Br in BrBr 46.0
  formed: C-Br in OCBr 68.7, C-Br in OC(Br)CC(F)F 67.7